Computed geometry of CSCN=C=O, C3H5NOS (gas phase, Å, at the energy minimum):

Rotational constants (GHz): 5.305, 1.742, 1.563

11
CSCN=C=O C3H5NOS
N 0.308 -0.789 -1.336
H -1.198 -0.209 1.834
C -0.731 0.167 -1.036
C 1.513 -0.721 -1.338
H -0.971 0.744 -1.927
C -0.233 0.258 1.654
H 0.530 -0.501 1.503
H 0.037 0.865 2.514
O 2.678 -0.796 -1.369
H -1.616 -0.388 -0.738
S -0.318 1.369 0.238